Deprotonation enthalpies, computed (isolated molecules, 298.15 K, machine-learned potential, ±0.5 kcal/mol)

**COC(=O)c1ccc2cc(OC(C)=O)oc2c1**

ion formed	atom	deprotonation enthalpy (kcal/mol)
[CH2-]C(=O)Oc1cc2ccc(C(=O)OC)cc2o1	C	348.8

**CS(=O)Cc1ccc(C(F)(F)F)cc1**

ion formed	atom	deprotonation enthalpy (kcal/mol)
CS(=O)[CH-]c1ccc(C(F)(F)F)cc1	C	351.1
[CH2-]S(=O)Cc1ccc(C(F)(F)F)cc1	C	365.8

**COC(=N)C[N+](=O)[O-]**

ion formed	atom	deprotonation enthalpy (kcal/mol)
COC(=N)[CH-][N+](=O)[O-]	C	334.5

**CC(C)CNC(=O)C[N+](=O)[O-]**

ion formed	atom	deprotonation enthalpy (kcal/mol)
CC(C)CNC(=O)[CH-][N+](=O)[O-]	C	331.7
CC(C)C[N-]C(=O)C[N+](=O)[O-]	N	345.6

**CS(=O)C1CCC=C1S**

ion formed	atom	deprotonation enthalpy (kcal/mol)
CS(=O)C1CCC=C1[S-]	S	333.9
CS(=O)[C-]1CCC=C1S	C	366.0

**CC(=O)Oc1cnc(N)nc1**

ion formed	atom	deprotonation enthalpy (kcal/mol)
CC(=O)Oc1cnc([NH-])nc1	N	357.3
[CH2-]C(=O)Oc1cnc(N)nc1	C	358.5

**COC(=O)C(C)CC(C)C**

ion formed	atom	deprotonation enthalpy (kcal/mol)
COC(=O)[C-](C)CC(C)C	C	371.0

**COC(=O)CC(C)CS(C)(=O)=O**

ion formed	atom	deprotonation enthalpy (kcal/mol)
COC(=O)[CH-]C(C)CS(C)(=O)=O	C	356.9
[CH2-]S(=O)(=O)CC(C)CC(=O)OC	C	364.6
COC(=O)CC(C)[CH-]S(C)(=O)=O	C	365.0